Geometry and vibrations (computed, isolated molecules, Å, at the energy minimum)

COC(=O)[C@@H]1C[C@@H](Cc2ccccc2)OC1=O, C13H14O4:

31
C13H14O4
H -0.0392 2.8867 0.5270
H 3.6516 -0.2533 1.4939
O -1.6984 1.1816 -1.8550
C 0.7684 2.1988 0.7392
H 0.3301 -2.2296 -4.4154
C -1.2708 -1.0454 0.8730
H -2.0971 -1.7458 0.7684
C -0.4532 -2.4353 -3.6963
O -2.1040 1.1001 0.3425
H -0.4922 -1.5030 1.4783
C 2.8443 0.4310 1.2737
H -1.1825 1.9738 2.6233
C -0.7846 -0.6503 -0.5112
C -1.0668 -1.6708 -1.5867
C 1.9697 2.3063 0.0481
H -0.6391 0.4305 3.2731
C 1.6389 0.3223 1.9589
C 0.5831 1.1941 1.6914
C 3.0083 1.4182 0.3081
O -1.9785 -2.4571 -1.5592
H -1.4302 -2.2089 -4.1140
H 2.0932 3.0811 -0.6951
O -0.1859 -1.5732 -2.5829
H -0.4281 -3.4750 -3.3819
H -2.6880 0.1409 2.0328
C -1.7641 0.2750 1.4738
H 3.9402 1.5000 -0.2328
C -1.5612 0.6328 -0.8035
H 0.2724 -0.3857 -0.5354
H 1.5167 -0.4482 2.7099
C -0.7530 1.0083 2.3539

Harmonic vibrations (cm^-1): 35, 37, 54, 64, 95, 101, 130, 151, 192, 221, 255, 271, 328, 364, 399, 416, 449, 502, 506, 548, 607, 628, 669, 700, 716, 749, 765, 783, 836, 859, 866, 878, 925, 937, 961, 992, 1009, 1012, 1018, 1035, 1050, 1057, 1074, 1099, 1112, 1174, 1179, 1185, 1200, 1202, 1213, 1224, 1235, 1239, 1285, 1313, 1333, 1341, 1365, 1383, 1398, 1405, 1480, 1481, 1489, 1497, 1502, 1507, 1534, 1631, 1654, 1794, 1845, 3046, 3070, 3081, 3094, 3095, 3098, 3140, 3154, 3168, 3182, 3187, 3189, 3199, 3210
Zero-point energy: 661 kJ/mol
Entropy at 298.15 K (vibrations below 60 cm^-1 counted as 60): 520.9 J/(mol K)
Rotational constants (GHz): 0.704, 0.365, 0.312

COC(=O)[C@@H]1C[C@H](Cc2ccccc2)OC1=O, C13H14O4:

31
C13H14O4
H -0.0183 -3.3551 -4.4891
H 1.4467 0.0987 -2.4244
C -0.6811 -0.1647 -2.3809
H 0.9838 0.4977 0.2260
H 1.8232 0.5108 5.9534
H -2.7535 -0.7010 -2.5396
C 2.1110 0.7774 4.9437
C -0.2022 -2.4679 -3.9002
C 0.6181 -0.5243 -2.7358
H -0.1069 1.7399 -1.5727
C -0.1235 0.4634 2.0535
O -1.0205 2.6404 2.7295
H -2.3331 -2.7322 -3.8712
C 0.0717 0.0391 0.6092
O 0.9772 0.4590 4.1255
C -0.8974 1.7757 1.9158
H -0.7605 -0.2228 2.6126
H 2.3305 1.8391 4.8730
C -1.1497 0.6436 -0.0761
H 0.1331 -1.0366 0.4703
H 1.8712 -1.9302 -3.7607
C 0.8580 -1.6673 -3.4916
H -1.8349 1.5690 -1.8706
C -1.7380 -0.9744 -2.7986
C 1.1496 0.7020 2.8258
C -0.9447 1.0435 -1.5243
O 2.1797 1.0830 2.3331
O -1.4546 1.8306 0.6872
C -1.5028 -2.1178 -3.5527
H 2.9781 0.2072 4.6229
H -2.0101 -0.0256 0.0070

Harmonic vibrations (cm^-1): 26, 35, 37, 62, 62, 102, 130, 153, 199, 214, 227, 264, 324, 350, 367, 411, 442, 500, 516, 543, 589, 629, 657, 693, 710, 717, 767, 792, 842, 853, 860, 880, 932, 940, 964, 989, 1007, 1019, 1022, 1043, 1050, 1069, 1089, 1117, 1130, 1173, 1178, 1186, 1191, 1200, 1212, 1231, 1234, 1248, 1295, 1314, 1320, 1335, 1362, 1385, 1399, 1414, 1481, 1488, 1496, 1498, 1503, 1507, 1534, 1633, 1655, 1797, 1849, 3037, 3055, 3070, 3071, 3084, 3108, 3142, 3155, 3168, 3174, 3186, 3188, 3197, 3209
Zero-point energy: 660 kJ/mol
Entropy at 298.15 K (vibrations below 60 cm^-1 counted as 60): 529.3 J/(mol K)
Rotational constants (GHz): 1.027, 0.219, 0.194

O=C=C(CF)Cc1ccco1, C8H7FO2:

18
C8H7FO2
C -0.7098 1.9484 1.9229
H -2.0243 0.8609 0.0098
H 1.3675 -1.7670 -3.1122
C 0.8670 -1.0798 -2.4542
C -0.4585 0.7362 1.4754
C 0.9297 0.2713 -2.5050
F 0.0184 -1.1280 2.8570
H -0.2884 -2.3660 -1.0013
C -0.3938 -0.2055 -0.8293
H 1.2453 -0.5338 1.3941
H 1.4397 0.9634 -3.1485
C 0.0021 -1.3923 -1.3544
H 1.1859 0.5127 2.8349
H -1.7638 -0.7486 0.6636
O 0.1693 0.8246 -1.5210
C 0.5934 -0.0769 2.1388
O -0.9234 3.0250 2.3031
C -1.2562 0.1554 0.3262

Harmonic vibrations (cm^-1): 26, 42, 70, 96, 158, 191, 258, 333, 375, 490, 562, 610, 629, 687, 743, 756, 791, 827, 880, 898, 915, 959, 1004, 1009, 1030, 1103, 1170, 1193, 1243, 1254, 1270, 1293, 1330, 1394, 1423, 1455, 1474, 1508, 1550, 1642, 2187, 3056, 3061, 3105, 3125, 3258, 3269, 3293
Zero-point energy: 353 kJ/mol
Entropy at 298.15 K (vibrations below 60 cm^-1 counted as 60): 424.1 J/(mol K)
Rotational constants (GHz): 1.773, 0.707, 0.562

N#Cc1ccc(COC(=N)CS)cc1, C10H10N2OS:

24
C10H10N2OS
H 1.6967 1.3019 -3.0523
C -3.3059 0.0163 1.0015
H 0.3550 0.8410 2.2735
C -1.8387 -0.0204 1.3583
H -3.6582 -2.1448 0.1127
O -1.2976 1.1826 1.0734
N 3.8095 -1.3418 -3.8347
H 2.9802 -1.8881 -0.4978
C 0.9413 1.3476 -1.0395
C 3.1884 -0.8999 -2.9628
C 0.1113 1.3117 1.3242
H -1.7720 -1.7662 2.0051
C 2.4087 -0.9828 -0.6414
C 1.6581 -0.4472 0.3960
H 1.6199 -0.9453 1.3538
H 0.2729 2.3850 1.3882
C 2.4177 -0.3499 -1.8847
H -3.4166 0.3962 -0.0112
H -3.8057 0.7249 1.6614
N -1.1623 -0.9664 1.8529
S -4.1779 -1.5490 1.1915
C 0.9241 0.7209 0.2070
H 0.3715 2.2550 -1.1890
C 1.6796 0.8187 -2.0865

Harmonic vibrations (cm^-1): 20, 30, 66, 74, 103, 139, 189, 201, 248, 267, 294, 372, 405, 406, 423, 513, 544, 549, 580, 646, 656, 704, 754, 771, 820, 833, 855, 868, 890, 902, 976, 991, 1012, 1021, 1027, 1043, 1112, 1130, 1198, 1217, 1218, 1242, 1266, 1287, 1323, 1353, 1376, 1423, 1445, 1456, 1496, 1548, 1616, 1661, 1718, 2280, 2706, 3077, 3083, 3131, 3143, 3185, 3201, 3210, 3215, 3487
Zero-point energy: 478 kJ/mol
Entropy at 298.15 K (vibrations below 60 cm^-1 counted as 60): 488.6 J/(mol K)
Rotational constants (GHz): 1.231, 0.258, 0.240

O=CN1CC[C@@H](C(=O)O)C1, C6H9NO3:

19
C6H9NO3
C 0.2339 1.0866 0.3530
C -1.0085 -1.0083 0.4858
H 0.6539 -1.2187 1.8470
N -1.0730 0.4511 0.4526
H 0.2448 1.8330 -0.4381
C 0.4672 -1.2688 0.7749
H 2.0823 0.4317 -2.9157
C 1.1749 -0.0993 0.0921
H -3.1048 0.5655 0.6446
H 0.4868 1.5879 1.2879
C -2.1983 1.1828 0.5563
O 2.0434 0.6429 -1.9744
H 2.1652 0.1009 0.4971
O -2.2261 2.3998 0.5559
H -1.6657 -1.4084 1.2555
O 0.8839 -1.2723 -2.0050
H 0.7959 -2.2333 0.3990
C 1.3304 -0.3391 -1.3902
H -1.2862 -1.4339 -0.4784

Harmonic vibrations (cm^-1): 17, 42, 114, 180, 208, 252, 301, 338, 428, 492, 577, 596, 695, 712, 786, 825, 866, 900, 949, 986, 1014, 1029, 1090, 1115, 1166, 1203, 1213, 1228, 1246, 1298, 1315, 1334, 1357, 1374, 1415, 1426, 1451, 1487, 1528, 1536, 1744, 1812, 2985, 3056, 3058, 3073, 3102, 3110, 3119, 3146, 3772
Zero-point energy: 407 kJ/mol
Entropy at 298.15 K (vibrations below 60 cm^-1 counted as 60): 401.6 J/(mol K)
Rotational constants (GHz): 2.323, 0.936, 0.801

COC(=O)c1cccc(/C=C\CNC(C)=O)c1, C13H15NO3:

32
C13H15NO3
C 3.3788 -1.8687 -0.3741
N -1.0125 2.4307 1.4049
H -2.0854 -4.5632 -1.8722
C -1.8468 3.4819 1.1869
H -0.2361 -0.7247 -1.0940
H -1.6386 5.3779 2.1170
O -2.3918 3.6628 0.1119
C 2.3543 -2.8045 -0.4273
C -0.0143 -3.4159 -0.7504
C 1.7911 -0.0761 -0.7754
O -1.2240 -2.8894 -0.9976
C 3.0994 -0.5198 -0.5525
C -0.6611 1.5182 0.3324
H -0.4181 0.5523 0.7700
C 0.7726 -1.0277 -0.8584
H -1.5516 1.4015 -0.2854
H 4.3951 -2.1897 -0.1959
H -3.1787 -3.2810 -1.2783
H -2.3699 -4.3887 -0.1335
H -1.6105 4.0397 3.2809
O 0.1749 -4.5982 -0.6019
C 1.0514 -2.3811 -0.6772
C 1.5371 1.3641 -0.9379
H 3.9009 0.2064 -0.5118
C -2.0607 4.4050 2.3606
H -3.1299 4.5338 2.5059
H -0.4994 2.3881 2.2657
H 2.5441 -3.8591 -0.2913
H 2.3103 1.9182 -1.4581
C -2.2806 -3.8521 -1.0742
C 0.4777 2.0492 -0.4887
H 0.4223 3.1104 -0.7002

Harmonic vibrations (cm^-1): 19, 26, 43, 46, 50, 67, 87, 113, 140, 160, 188, 212, 243, 287, 329, 346, 357, 409, 415, 439, 444, 480, 517, 554, 618, 648, 678, 687, 702, 739, 784, 802, 838, 871, 913, 946, 955, 984, 1001, 1007, 1012, 1016, 1023, 1059, 1079, 1107, 1124, 1137, 1184, 1186, 1211, 1228, 1250, 1275, 1299, 1319, 1340, 1345, 1373, 1406, 1443, 1463, 1469, 1480, 1480, 1494, 1496, 1508, 1521, 1552, 1631, 1650, 1694, 1746, 1779, 3057, 3064, 3066, 3120, 3140, 3149, 3150, 3151, 3173, 3177, 3181, 3199, 3216, 3221, 3661
Zero-point energy: 683 kJ/mol
Entropy at 298.15 K (vibrations below 60 cm^-1 counted as 60): 568.3 J/(mol K)
Rotational constants (GHz): 0.677, 0.221, 0.178